Computed electron affinities of radicals (gas phase, 298.15 K, ±2 kJ/mol):

radical: anion; electron affinity (kJ/mol)
- CSc1ccc2cccc(C[NH])c2c1: CSc1ccc2cccc(C[NH-])c2c1; 122
- CC(=O)c1cccc([N]CC(C)C)c1: CC(=O)c1cccc([N-]CC(C)C)c1; 194
- [CH2]C(=O)c1cccc(NCC(C)C)c1: [CH2-]C(=O)c1cccc(NCC(C)C)c1; 195
- CC(C)[CH]S(=O)(=O)NCN(C)C: CC(C)[CH-]S(=O)(=O)NCN(C)C; 197
- CC(C)CS(=O)(=O)[N]CN(C)C: CC(C)CS(=O)(=O)[N-]CN(C)C; 302